# Bond strengths (calculated, isolated molecules, 298.15 K, ±2 kJ/mol)

## CN(CC(F)(F)F)C(=O)CBr

bond: radicals formed | bond dissociation enthalpy (kJ/mol)
C-N: [CH3] + O=C(CBr)[N]CC(F)(F)F | 377.2
C-N: C[N]C(=O)CBr + [CH2]C(F)(F)F | 376.9
C-C: [CH2]N(C)C(=O)CBr + F[C](F)F | 380.2
C-F: CN(C[C](F)F)C(=O)CBr + [F] | 532.5
C-N: C[N]CC(F)(F)F + O=[C]CBr | 375.4
C-C: CN([C]=O)CC(F)(F)F + [CH2]Br | 350.4
C-Br: [CH2]C(=O)N(C)CC(F)(F)F + [Br] | 271.1
C-H: [CH2]N(CC(F)(F)F)C(=O)CBr + [H] | 393.8
C-H: CN([CH]C(F)(F)F)C(=O)CBr + [H] | 399.4
C-H: CN(CC(F)(F)F)C(=O)[CH]Br + [H] | 398.1

## CN(CC(F)(F)F)C(=O)CC#N

C-N: [CH3] + N#CCC(=O)[N]CC(F)(F)F | 381.6
C-N: C[N]C(=O)CC#N + [CH2]C(F)(F)F | 377.9
C-C: [CH2]N(C)C(=O)CC#N + F[C](F)F | 380.2
C-F: CN(C[C](F)F)C(=O)CC#N + [F] | 531.6
C-N: C[N]CC(F)(F)F + N#CC[C]=O | 386.4
C-C: CN([C]=O)CC(F)(F)F + [CH2]C#N | 321.7
C-C: [CH2]C(=O)N(C)CC(F)(F)F + [C]#N | 478.4
C-H: [CH2]N(CC(F)(F)F)C(=O)CC#N + [H] | 395.3
C-H: CN([CH]C(F)(F)F)C(=O)CC#N + [H] | 402.6
C-H: CN(CC(F)(F)F)C(=O)[CH]C#N + [H] | 387.9